Calculated conformers of C=C(C)C[C@](O)(C#N)C(F)F (isolated molecules, atoms numbered as in the SMILES, hydrogens last, from a machine-learned potential, ±0.004 eV)

conformer: shape | ΔE (eV)
- 1: C1-C2-C4-C5 -91°; C2-C4-C5-O6 55°; C4-C5-O6-H19 -39°; C4-C5-C9-F10 -56° | 0.000
- 2: C1-C2-C4-C5 -100°; C2-C4-C5-O6 -62°; C4-C5-O6-H19 -178°; C4-C5-C9-F10 62° | 0.034
- 3: C1-C2-C4-C5 92°; C2-C4-C5-O6 179°; C4-C5-O6-H19 174°; C4-C5-C9-F10 -171° | 0.046
- 4: C1-C2-C4-C5 95°; C2-C4-C5-O6 62°; C4-C5-O6-H19 -179°; C4-C5-C9-F10 65° | 0.058
- 5: C1-C2-C4-C5 -85°; C2-C4-C5-O6 67°; C4-C5-O6-H19 176°; C4-C5-C9-F10 -172° | 0.101